# Vibrations (computed, isolated molecules, harmonic)

## CN[C@@]1(C(F)(F)F)CCc2nnncc2[C@H]1N, C9H12F3N5

Frequencies (harmonic, cm-1): 40, 61, 94, 118, 152, 165, 200, 216, 246, 260, 291, 305, 327, 331, 345, 368, 381, 436, 469, 482, 522, 554, 574, 584, 657, 664, 682, 740, 768, 798, 811, 827, 884, 896, 960, 975, 990, 993, 1040, 1076, 1081, 1114, 1125, 1160, 1168, 1191, 1195, 1211, 1217, 1237, 1260, 1269, 1280, 1309, 1329, 1364, 1375, 1395, 1414, 1430, 1467, 1471, 1499, 1508, 1516, 1539, 1591, 1602, 1661, 3034, 3052, 3056, 3064, 3108, 3111, 3116, 3138, 3212, 3519, 3551, 3622
Zero-point energy: 6.127 eV
Entropy at 298.15 K (vibrations below 60 cm^-1 counted as 60): 502.5 J/(mol K)
Rotational constants (GHz): 0.952, 0.335, 0.300

## CN[C@@]1(C(F)F)[C@@H](OC)CC[C@@H](S(C)(=O)=O)C[C@@H]1[Si](C)(C)C, C14H29F2NO3SSi

Frequencies (harmonic, cm-1): 42, 46, 55, 67, 84, 85, 99, 109, 123, 130, 147, 152, 171, 177, 186, 187, 192, 200, 205, 209, 224, 228, 238, 245, 252, 268, 284, 291, 312, 331, 337, 352, 369, 396, 397, 407, 473, 486, 508, 511, 550, 592, 618, 634, 667, 688, 696, 698, 705, 734, 760, 779, 781, 804, 821, 854, 861, 867, 874, 890, 930, 959, 969, 977, 1004, 1015, 1038, 1058, 1092, 1107, 1114, 1132, 1145, 1148, 1159, 1163, 1170, 1188, 1189, 1205, 1216, 1223, 1250, 1258, 1285, 1292, 1294, 1301, 1313, 1332, 1349, 1354, 1364, 1378, 1381, 1390, 1399, 1406, 1414, 1427, 1449, 1456, 1458, 1462, 1464, 1465, 1470, 1475, 1481, 1483, 1490, 1494, 1498, 1506, 1508, 1515, 1521, 1553, 2983, 2999, 3021, 3022, 3024, 3026, 3027, 3031, 3039, 3056, 3059, 3067, 3086, 3094, 3100, 3101, 3101, 3102, 3106, 3112, 3115, 3116, 3125, 3127, 3134, 3138, 3167, 3189, 3527
Zero-point energy: 11.740 eV
Entropy at 298.15 K (vibrations below 60 cm^-1 counted as 60): 720.8 J/(mol K)
Rotational constants (GHz): 0.304, 0.226, 0.166

## CN[C@@]1(C(F)F)[C@@H](OC)CC[C@H](S(C)(=O)=O)C[C@@H]1[Si](C)(C)C, C14H29F2NO3SSi

Frequencies (harmonic, cm-1): 39, 43, 50, 58, 71, 84, 86, 98, 110, 127, 143, 156, 159, 178, 179, 184, 185, 192, 197, 208, 215, 224, 227, 240, 252, 259, 277, 295, 309, 317, 325, 356, 368, 381, 397, 415, 439, 483, 504, 529, 550, 559, 619, 621, 667, 686, 697, 699, 711, 730, 748, 776, 789, 820, 852, 859, 863, 867, 880, 893, 942, 966, 970, 1003, 1015, 1022, 1035, 1079, 1081, 1099, 1116, 1134, 1142, 1146, 1156, 1160, 1162, 1182, 1189, 1203, 1214, 1228, 1246, 1274, 1291, 1295, 1296, 1303, 1305, 1337, 1348, 1350, 1361, 1367, 1379, 1383, 1398, 1402, 1412, 1423, 1449, 1455, 1458, 1461, 1462, 1463, 1469, 1472, 1476, 1482, 1491, 1496, 1506, 1508, 1512, 1515, 1520, 1553, 2988, 3000, 3016, 3017, 3022, 3027, 3027, 3029, 3029, 3052, 3058, 3060, 3063, 3091, 3101, 3101, 3104, 3106, 3107, 3108, 3112, 3117, 3120, 3124, 3131, 3140, 3167, 3177, 3532
Zero-point energy: 11.725 eV
Entropy at 298.15 K (vibrations below 60 cm^-1 counted as 60): 731.4 J/(mol K)
Rotational constants (GHz): 0.295, 0.202, 0.153

## CN[C@@]1(C(F)F)CC[C@@H](Oc2cnsc2)C1, C10H14F2N2OS

Frequencies (harmonic, cm-1): 24, 57, 58, 85, 88, 112, 162, 192, 208, 223, 268, 290, 339, 356, 374, 415, 461, 467, 500, 511, 594, 610, 641, 650, 702, 734, 750, 771, 795, 810, 864, 879, 888, 906, 907, 962, 976, 1016, 1024, 1052, 1078, 1100, 1106, 1127, 1147, 1168, 1180, 1186, 1227, 1242, 1250, 1262, 1307, 1316, 1342, 1356, 1373, 1383, 1392, 1416, 1422, 1427, 1461, 1472, 1485, 1497, 1501, 1510, 1536, 1589, 2992, 3047, 3062, 3072, 3078, 3089, 3109, 3116, 3128, 3131, 3133, 3211, 3257, 3530
Zero-point energy: 6.542 eV
Entropy at 298.15 K (vibrations below 60 cm^-1 counted as 60): 517.8 J/(mol K)
Rotational constants (GHz): 0.933, 0.238, 0.235